Tautomers (computed, isolated molecules, 298.15 K, ±0.5 kcal/mol):

| tautomer A | tautomer B | ΔH (A to B) (kcal/mol) | ΔG (A to B) (kcal/mol) |
| --- | --- | --- | --- |
| NC(=S)Cc1ccc(N)cc1 | NC(S)=Cc1ccc(N)cc1 | 12.3 | 12.1 |
| NC(=S)Cc1ccc(N)cc1 | N=C(S)Cc1ccc(N)cc1 | 9.0 | 8.7 |